**Tautomeric equilibria (calculated, isolated molecules, 298.15 K, ±1.5 kJ/mol)**

| tautomer A | tautomer B | ΔH (A to B) (kJ/mol) | ΔG (A to B) (kJ/mol) | B at equilibrium (%) |
| --- | --- | --- | --- | --- |
| CN(C)C=CC[N+](=O)[O-] | CN(C)C=CC=[N+]([O-])O | 23.9 | 24.9 | <1 |
| O=C1OCC1CCO | OCCC1=C(O)OC1 | 125.2 | 124.1 | <1 |
| CCC(=S)CC(=O)O | CCC(=S)C=C(O)O | 11.8 | 17.0 | <1 |
| CCC(=S)CC(=O)O | CC=C(S)C=C(O)O | 78.2 | 78.7 | <1 |
| CCC(=S)CC(=O)O | CC=C(S)CC(=O)O | -2.2 | -2.4 | 73 |
| CCC(=S)CC(=O)O | CCC(S)=CC(=O)O | -19.3 | -16.7 | >99 |
| NC(=O)CC(N)CCl | NC(O)=CC(N)CCl | 83.3 | 85.1 | <1 |
| NC(=O)CC(N)CCl | N=C(O)CC(N)CCl | 55.6 | 55.8 | <1 |
| CSCN(C)C(=O)CF | CSCN(C)C(O)=CF | 104.9 | 105.2 | <1 |
| O=[N+]([O-])C[N+](=O)[O-] | O=[N+]([O-])C=[N+]([O-])O | 27.3 | 31.0 | <1 |
| O=[N+]([O-])C[N+](=O)[O-] | [O-][N+](O)=C=[N+]([O-])O | 208.9 | 209.6 | <1 |